## Deprotonation enthalpies, calculated (gas phase, 298.15 K, ±0.6 kcal/mol)

### CCC(=O)C(=O)c1ccc(C(F)(F)F)cc1

ion formed: atom | deprotonation enthalpy (kcal/mol)
C[CH-]C(=O)C(=O)c1ccc(C(F)(F)F)cc1: C | 345.4

### CC(=O)c1csc(S)n1

CC(=O)c1csc([S-])n1: S | 322.7
[CH2-]C(=O)c1csc(S)n1: C | 359.1

### O=C1CCC1S

O=C1CCC1[S-]: S | 343.1
O=C1CC[C-]1S: C | 352.8
O=C1[CH-]CC1S: C | 356.2

### NCc1ccc(Cc2ccccc2)c(O)c1

NCc1ccc(Cc2ccccc2)c([O-])c1: O | 341.6
[NH-]Cc1ccc(Cc2ccccc2)c(O)c1: N | 388.4

### CCC1CCC(C)C(NC(=O)Nc2noc(P(C)C)n2)C1

CCC1CCC(C)C(NC(=O)[N-]c2noc(P(C)C)n2)C1: N | 345.7
CCC1CCC(C)C([N-]C(=O)Nc2noc(P(C)C)n2)C1: N | 353.6